**Conformers, computed (gas phase, atoms numbered as in the SMILES, hydrogens last, from a machine-learned potential, ±0.1 kcal/mol)**

**C#CN1C[C@H](C2CC2)CC1=O**

conformer: shape; ΔE (kcal/mol)
1: C4-C5-C6-C7 155°; 0.00
2: C4-C5-C6-C7 158°; 0.13
3: C4-C5-C6-C7 -78°; 0.98
4: C4-C5-C6-C7 -88°; 1.05
5: C4-C5-C6-C7 45°; 1.11

**C#CN1C[C@H](C=C)CC1=O**

1: C4-C5-C6-C7 120°; 0.00
2: C4-C5-C6-C7 123°; 0.64
3: C4-C5-C6-C7 -10°; 1.19

**C#CN1C[C@H](CC)CC1=O**

1: C4-C5-C6-C7 178°; 0.00
2: C4-C5-C6-C7 62°; 0.04
3: C4-C5-C6-C7 70°; 0.47
4: C4-C5-C6-C7 175°; 0.50
5: C4-C5-C6-C7 -58°; 0.62